## Tautomeric equilibria (computed, isolated molecules, 298.15 K, machine-learned potential, ±0.4 kcal/mol)

| tautomer A | tautomer B | ΔH (A to B) (kcal/mol) | ΔG (A to B) (kcal/mol) |
| --- | --- | --- | --- |
| CCCC(N)=C1CC1 | CCC=C(N)C1CC1 | -9.9 | -9.6 |
| CCCC(=N)C1CC1 | CCC=C(N)C1CC1 | 4.0 | 4.0 |
| CS(=O)CC(=N)C1CC1 | CS(=O)C=C(N)C1CC1 | -0.8 | -0.5 |
| CS(=O)CC(N)=C1CC1 | CS(=O)C=C(N)C1CC1 | -11.1 | -10.8 |
| N#CCC(C=O)C1CC1 | N#CCC(=CO)C1CC1 | 6.8 | 7.2 |